## Bond strengths, calculated (isolated molecules, 298.15 K, machine-learned potential, ±0.5 kcal/mol)

### COc1cn[nH]n1

bond: radicals formed | bond dissociation enthalpy (kcal/mol)
C-O: methyl radical, [CH3] + [O]c1cn[nH]n1 | 66.6
C-O: methoxy radical, C[O] + [c]1cn[nH]n1 | 108.6
C-H: [CH2]Oc1cn[nH]n1 + hydrogen atom, [H] | 98.9
C-H: COc1[c]n[nH]n1 + hydrogen atom, [H] | 120.9
N-H: COC1=N[N]N=C1 + hydrogen atom, [H] | 99.3

### COc1cnc(CN)o1

C-O: methyl radical, [CH3] + NCc1ncc([O])o1 | 46.4
C-O: methoxy radical, C[O] + NCc1nc[c]o1 | 109.1
C-C: COc1cn[c]o1 + [CH2]N | 105.1
C-N: [CH2]c1ncc(OC)o1 + amino radical, [NH2] | 71.9
C-H: [CH2]Oc1cnc(CN)o1 + hydrogen atom, [H] | 99.4
C-H: COc1[c]nc(CN)o1 + hydrogen atom, [H] | 119.9
C-H: COc1cnc([CH]N)o1 + hydrogen atom, [H] | 79.2
N-H: COc1cnc(C[NH])o1 + hydrogen atom, [H] | 100.8